Enthalpies of isomers (calculated, gas phase, 298.15 K)

C11H14O (±0.2 kcal/mol)

isomer: enthalpy above the lowest of these (kcal/mol)
- CCC/C=C\c1cccc(O)c1: 1.9
- CCC/C=C/c1cccc(O)c1: 0.0

C4H7BO4S (±0.5 kcal/mol)

- O=S1(=O)CCC=C1B(O)O: 10.2
- O=C(S)CCC(=O)B(O)O: 0.0